Tautomers (computed, isolated molecules, 298.15 K, ±1.4 kJ/mol)

| tautomer A | tautomer B | ΔH (A to B) (kJ/mol) | ΔG (A to B) (kJ/mol) | B at equilibrium (%) |
| --- | --- | --- | --- | --- |
| O=C(O)CNB(O)O | OB(O)NC=C(O)O | 91.6 | 92.8 | <1 |
| SC1=CC1 | S=C1CC1 | -58.5 | -53.4 | >99 |
| CSCOCC=O | CSCOC=CO | 21.2 | 20.8 | <1 |
| CC#CNC(=O)O | CC#CN=C(O)O | 46.9 | 49.3 | <1 |
| COc1ccncc1O | COC1C=CN=CC1=O | 127.6 | 124.3 | <1 |
| O=C(O)CNCO | OCNC=C(O)O | 94.1 | 92.4 | <1 |
| Cc1n[nH]c(C)n1 | C=C1NN=C(C)N1 | 116.2 | 119.1 | <1 |
| Cc1n[nH]c(C)n1 | C=C1N=C(C)NN1 | 142.7 | 146.0 | <1 |
| Cc1n[nH]c(C)n1 | Cc1nnc(C)[nH]1 | 23.4 | 26.7 | <1 |
| CC(=O)OCC=O | CC(=O)OC=CO | 27.9 | 27.1 | <1 |
| CC(=O)OCC=O | C=C(O)OC=CO | 135.5 | 137.6 | <1 |
| CC(=O)OCC=O | C=C(O)OCC=O | 110.1 | 112.0 | <1 |
| CC(=O)N=C[N+](=O)[O-] | CC(=O)N=C=[N+]([O-])O | 158.3 | 153.8 | <1 |
| CC(=O)N=C[N+](=O)[O-] | C=C(O)N=C=[N+]([O-])O | 218.2 | 216.8 | <1 |
| CC(=O)N=C[N+](=O)[O-] | C=C(O)N=C[N+](=O)[O-] | 58.1 | 60.5 | <1 |
| O=C(CO)C(O)CCl | OCC(O)=C(O)CCl | 37.6 | 36.3 | <1 |
| O=C(CO)C(O)CCl | O=CC(O)C(O)CCl | 3.7 | 4.3 | 15 |
| O=C(CO)C(O)CCl | OCC(O)C(O)=CCl | 39.0 | 40.3 | <1 |
| O=C(CO)C(O)CCl | O=C(CCl)C(O)CO | 1.1 | 0.9 | 41 |